**Conformers, computed (isolated molecules, atoms numbered as in the SMILES, hydrogens last, ±0.004 eV)**

Fc1ccc([C@H]2CC[C@H]2F)cc1

conformer: shape; ΔE (eV)
1: C4-C5-C6-C7 174°; 0.000
2: C4-C5-C6-C7 -45°; 0.002
3: C4-C5-C6-C7 -153°; 0.025
4: C4-C5-C6-C7 -84°; 0.039

Fc1ccc([C@@H]2CC[C@@H]2c2ccc(F)cc2)cc1

conformer: shape | ΔE (eV)
1: C4-C5-C6-C7 -13°; C8-C9-C10-C11 -30° | 0.000
2: C4-C5-C6-C7 -22°; C8-C9-C10-C11 -42° | 0.003
3: C4-C5-C6-C7 157°; C8-C9-C10-C11 -56° | 0.010

N#CC1CCC1 (cyanocyclobutane)

conformer: shape; ΔE (eV)
1: differs in other angles; 0.000
2: differs in other angles; 0.030

N#C[C@H]1CC[C@@H]1C#N

1: differs in other angles; 0.000
2: differs in other angles; 0.046